Computed geometry (gas phase, Å, at the energy minimum)

**C[Si](C)(C)C1=C[C@@H](c2ccco2)C1, C11H16OSi**

Rotational constants (GHz): 1.705, 0.307, 0.298

29
C11H16OSi
C -3.1670 0.7977 0.0628
C -1.4975 -1.1209 -0.4952
H -0.3449 0.2229 -1.8707
H -1.7712 -2.1643 -0.6635
C 2.5146 1.7018 -0.0754
H -0.8818 -0.9673 1.7869
H -5.0005 2.0508 -0.3459
H 2.0320 -0.9912 2.8686
Si 2.1694 -0.0056 0.5986
C -4.4972 0.4159 -1.6811
C -2.6896 -0.2593 -0.6436
H 0.2004 -1.4702 -1.9377
C 3.4214 -1.2122 -0.0840
O -3.4961 -0.5061 -1.7167
H 2.4240 1.7188 -1.1626
H 1.8113 2.4307 0.3288
C -4.3500 1.2385 -0.6166
H 1.4726 0.6817 2.8736
H 3.1987 0.3297 2.8250
C 2.2222 0.0035 2.4641
C -0.6507 -0.8779 0.7327
C 0.4654 -0.5215 0.0645
H 3.3634 -1.2665 -1.1721
H -5.2224 0.3523 -2.4705
H 3.2557 -2.2149 0.3110
C -0.2148 -0.6934 -1.2954
H 3.5240 2.0286 0.1789
H -2.7276 1.2085 0.9545
H 4.4360 -0.9102 0.1808

**C[Si](C)(C)[C@@H]1C=C(C(F)(F)F)C1, C8H13F3Si**

Rotational constants (GHz): 1.673, 0.384, 0.378

25
C8H13F3Si
H 1.0518 1.9919 -0.0817
H 2.8839 -1.4927 1.6396
H 1.9578 0.7668 -0.9642
F -1.4180 -0.0064 -3.9755
H -0.1744 -1.7024 -1.9361
H -0.2105 1.2654 2.6848
C -0.6829 -0.9601 -1.3376
H -2.7353 0.3592 0.1224
C -1.4536 0.0900 -1.6452
H -0.0990 -0.3815 3.3055
C 0.4265 0.3807 2.7286
H -1.2621 -1.5042 0.7124
C 1.6885 1.1138 0.0340
Si 0.8466 -0.2326 1.0154
H -1.3574 1.4825 0.0695
F -1.4643 1.9487 -3.0608
C -1.7085 0.4900 -0.2139
H 1.4719 -2.5466 1.6603
H 2.2185 -2.0993 0.1261
H 2.6041 1.4341 0.5335
C -0.7566 -0.7109 0.1544
F -3.2242 0.7137 -3.0382
C 1.9553 -1.7320 1.1191
H 1.3295 0.6500 3.2785
C -1.8877 0.6817 -2.9309

**C[Si](C)(C)[C@@H]1C=C(C(N)=O)C1, C8H15NOSi**

Rotational constants (GHz): 1.932, 0.479, 0.453

26
C8H15NOSi
H 3.0130 4.0338 0.3903
H 3.1177 2.3342 0.6923
H -3.0111 -2.1853 -1.0138
C -0.6206 1.3302 0.9043
H -1.5691 1.8481 0.8987
C -2.6541 -1.5124 -0.2327
H -2.9284 -1.9462 0.7299
H 1.8212 0.2139 1.8415
H 0.6804 -0.2895 -2.1051
H 1.8145 -0.0024 0.0756
O 0.5108 4.0906 0.3997
H -0.9028 0.4799 -2.1228
C 1.2462 0.3727 0.9290
Si -0.8080 -1.2626 -0.3632
H -0.4867 -0.5766 1.9955
C 0.6460 1.7557 0.7700
H -3.1895 -0.5679 -0.3393
C 1.2058 3.1001 0.5344
H -0.2378 -3.6004 -0.9607
H -0.1261 -3.3572 0.7811
H -0.6917 -1.1226 -2.8276
N 2.5668 3.1382 0.4622
C -0.3896 -0.4748 -2.0033
C 0.0777 -2.8986 -0.1875
H 1.1579 -2.7718 -0.2758
C -0.2424 -0.1291 1.0274

**C[Si](C)(C)[C@@H]1C=C(CF)C1, C8H15FSi**

Rotational constants (GHz): 2.021, 0.584, 0.573

25
C8H15FSi
H -0.8912 -3.0852 -1.6090
H 0.0886 -0.4878 -2.9574
C 1.1248 1.3587 1.3359
C 1.1713 -0.1533 1.3716
H 0.2173 1.0101 -2.0359
H -2.9002 -0.6973 -2.0339
C -0.6576 -2.6496 -0.6362
H 0.3574 -2.9509 -0.3727
H -3.2725 -0.6918 -0.3109
H 2.6800 2.2892 2.4721
C 0.3212 -0.0737 -1.9749
H 1.8256 -0.6272 0.6387
C -0.3584 -0.0971 1.0037
C 2.1729 2.3873 1.5118
H -2.6947 0.7785 -1.0945
H 1.3685 -0.2920 -1.7623
H -1.3370 -3.0885 0.0960
F 3.1509 2.2461 0.5264
Si -0.8195 -0.7884 -0.6811
C -0.1914 1.4073 1.0773
H -1.0043 -0.5202 1.7787
H 1.7526 3.3884 1.4233
H -0.8882 2.2249 0.9441
H 1.3685 -0.5807 2.3546
C -2.5846 -0.3069 -1.0653